Geometry, calculated (isolated molecules, Å, at the energy minimum)

**O=C/C(=N\O)OC1(O)CC1, C5H7NO4**

17
O=C/C(=N\O)OC1(O)CC1 C5H7NO4
O -0.772 -2.377 -2.525
H 1.135 -1.910 -2.035
C 1.582 1.501 1.152
H -2.197 -1.811 -1.631
C 0.224 1.884 0.567
O 0.795 -0.424 -0.105
H 0.186 2.118 -0.486
H -0.462 2.423 1.201
O -2.543 -1.293 -0.879
C 0.059 -1.815 -1.840
C 0.537 0.482 0.956
N -1.477 -0.721 -0.231
O -0.029 -0.093 2.063
H 2.423 1.483 0.477
H 1.788 1.784 2.171
C -0.299 -0.958 -0.691
H -0.950 -0.272 1.835

Rotational constants (GHz): 2.797, 0.859, 0.755

**O=C/C(=N/O)c1c[nH]nn1, C4H4N4O2**

14
O=C/C(=N/O)c1c[nH]nn1 C4H4N4O2
H 1.134 -1.361 2.856
H 0.039 -2.142 0.653
O -0.951 -1.909 -1.557
C -0.959 -0.743 -1.889
N -0.553 1.509 -1.619
C 0.285 -1.134 0.923
H 0.252 2.346 -0.090
N 0.857 -0.776 2.088
H -1.363 -0.406 -2.854
C 0.131 0.064 0.260
N 0.618 1.055 1.068
O -0.116 2.605 -0.965
N 1.058 0.543 2.176
C -0.434 0.350 -1.049

Rotational constants (GHz): 1.936, 1.322, 0.786

**O=C/C(=N\O)c1c[nH]nn1, C4H4N4O2**

14
O=C/C(=N\O)c1c[nH]nn1 C4H4N4O2
N 0.786 2.435 -0.948
H -0.929 3.496 -0.738
N -1.050 -1.327 0.736
O -1.050 -2.625 1.114
H -0.157 -2.994 0.934
C 0.000 0.569 -0.162
H -2.055 1.384 0.223
H 2.133 -1.027 -0.399
N -0.498 2.598 -0.605
N 1.093 1.200 -0.679
O 1.418 -2.760 0.354
C 0.044 -0.836 0.237
C -1.038 1.468 -0.110
C 1.301 -1.584 0.044

Rotational constants (GHz): 3.409, 0.860, 0.687

**O=C/C(=N/O)c1cc(CCO)ncn1, C8H9N3O3**

23
O=C/C(=N/O)c1cc(CCO)ncn1 C8H9N3O3
N -2.871 1.470 2.221
H 2.857 -1.295 -3.041
H 0.018 1.687 -0.633
H -2.770 3.565 1.185
C -0.282 -1.620 1.087
C -1.991 2.942 0.722
H 2.727 0.224 -1.053
H 2.324 -2.553 -0.605
C 0.770 -0.334 -0.466
N 0.656 -1.519 0.151
C 2.205 -1.504 -2.196
H -2.366 -0.331 2.529
O -3.029 0.319 2.884
H -0.377 -2.575 1.585
N -1.116 -0.664 1.472
C 1.830 -0.192 -1.520
H 1.490 0.533 -2.262
C -0.062 0.734 -0.136
O -1.267 3.362 -0.153
O 2.919 -2.368 -1.340
C -1.014 0.533 0.857
H 1.303 -1.990 -2.583
C -1.956 1.575 1.297

Rotational constants (GHz): 1.395, 0.387, 0.306

**O=C/C(=N/O)c1cccc(OC(F)(F)F)c1, C9H6F3NO3**

22
O=C/C(=N/O)c1cccc(OC(F)(F)F)c1 C9H6F3NO3
C -1.214 1.066 -3.147
H 1.312 -0.803 -0.610
O -2.357 0.699 -3.028
O 1.939 1.381 -1.531
C -1.699 0.701 -0.127
C -1.145 -0.740 1.725
C 0.040 -1.060 1.082
C 1.857 -1.509 2.464
H -2.389 1.378 -0.607
F 1.361 -0.821 3.493
H 2.680 1.798 -1.980
F 2.688 -0.694 1.815
F 2.552 -2.527 2.936
C -0.497 0.374 -0.757
H -1.371 -1.185 2.682
O 0.892 -2.006 1.665
H -2.945 0.412 1.592
H -0.831 1.518 -4.074
N 0.943 1.432 -2.482
C 0.381 -0.523 -0.145
C -0.183 0.956 -2.075
C -2.014 0.152 1.110

Rotational constants (GHz): 1.036, 0.303, 0.254

**O=C/C(=N\O)c1cccc(OC(F)(F)F)c1, C9H6F3NO3**

22
O=C/C(=N\O)c1cccc(OC(F)(F)F)c1 C9H6F3NO3
C 0.297 -0.420 0.685
C -0.725 -1.320 0.992
C -1.383 1.852 -2.717
F -0.132 1.533 -3.052
H 0.798 1.386 -0.384
H -3.277 0.154 -0.707
H -2.795 -1.811 0.749
H 3.191 -1.952 2.034
C -2.008 -1.114 0.500
C 1.661 -0.585 1.229
O -1.540 1.990 -1.386
C -2.289 -0.021 -0.311
C 0.022 0.680 -0.131
C 2.242 -1.940 1.489
H -0.521 -2.178 1.612
N 2.319 0.501 1.451
O 1.706 -2.960 1.123
O 3.613 0.272 1.902
F -2.175 0.908 -3.228
H 3.939 1.164 2.045
F -1.687 3.005 -3.280
C -1.259 0.855 -0.615

Rotational constants (GHz): 0.976, 0.278, 0.241